Distorted molecules: computed forces (eV/Å, ±0.009) and positions (Å); atoms in the order of the SMILES, hydrogens last

# Cc1ccc(/C=C/N(C)CBr)cc1

Energy above the relaxed shape: 0.51 eV

atom,Fx (eV/Å),Fy (eV/Å),Fz (eV/Å),x (Å),y (Å),z (Å)
C1,0.62,1.51,2.97,0.25,4.51,-1.81
C2,-0.30,-0.40,-0.59,0.18,3.09,-1.34
C3,0.01,1.46,-0.43,0.28,2.73,0.01
C4,-0.07,-0.66,-0.24,0.18,1.42,0.39
C5,-0.02,-0.63,0.66,-0.05,0.41,-0.55
C6,0.48,-0.53,-3.45,-0.19,-0.99,-0.10
C7,-0.24,1.50,1.51,-0.36,-1.47,1.11
N8,-0.04,-1.28,-0.52,-0.53,-2.77,1.48
C9,0.18,-1.18,2.14,-0.28,-3.80,0.45
C10,-0.05,-2.22,-0.17,-0.20,-3.08,2.79
Br11,-0.14,0.08,-0.08,1.80,-3.27,3.17
C12,0.26,2.08,2.76,-0.12,0.73,-1.92
C13,0.08,-0.46,-0.57,-0.03,2.08,-2.27
H14,0.19,-0.45,0.10,-0.67,5.10,-1.65
H15,-1.10,-0.80,-0.70,1.07,5.08,-1.23
H16,0.46,-0.15,-2.01,0.50,4.62,-2.81
H17,0.05,-0.30,-0.03,0.44,3.53,0.74
H18,-0.01,-0.10,0.38,0.29,1.16,1.42
H19,-0.09,0.82,0.89,-0.12,-1.73,-0.95
H20,0.05,-0.08,-0.01,-0.45,-0.78,1.94
H21,0.49,1.22,-0.38,-0.49,-4.81,0.90
H22,-0.75,0.43,-1.06,-0.96,-3.70,-0.34
H23,0.09,-0.14,-0.11,0.75,-3.74,0.11
H24,-0.26,0.85,0.55,-0.51,-2.36,3.49
H25,0.39,0.77,-0.08,-0.59,-4.09,3.05
H26,-0.33,-1.57,-1.77,-0.28,-0.03,-2.58
H27,0.05,0.24,0.24,-0.11,2.31,-3.33

# C=C/C=C\c1cccc(C#CC)c1

Energy above the relaxed shape: 2.20 eV

atom,Fx (eV/Å),Fy (eV/Å),Fz (eV/Å),x (Å),y (Å),z (Å)
C1,-3.69,-2.73,-0.61,-2.12,-2.59,-2.34
C2,1.68,1.98,-1.52,-1.35,-2.25,-1.34
C3,-0.56,-1.92,2.99,-1.22,-2.86,-0.10
C4,0.34,-0.88,1.71,-0.45,-2.44,0.93
C5,3.48,-4.99,1.54,0.38,-1.23,1.06
C6,-3.57,3.05,-1.00,1.78,-1.39,1.65
C7,-1.23,0.51,-2.29,2.52,-0.24,1.80
C8,-1.45,-2.09,1.01,2.11,1.01,1.17
C9,0.04,1.43,-1.05,0.84,1.10,0.63
C10,0.09,-2.01,1.10,0.41,2.44,0.04
C11,1.64,-4.30,0.80,-0.03,3.52,-0.33
C12,-3.90,2.20,5.45,-0.43,4.65,-1.00
C13,-1.75,7.11,-2.20,0.01,-0.11,0.54
H14,1.32,1.36,-0.80,-2.88,-3.43,-2.07
H15,0.56,0.09,0.71,-2.25,-2.17,-3.34
H16,0.29,0.43,-0.01,-0.64,-1.46,-1.52
H17,0.58,0.91,-0.45,-1.81,-3.79,0.11
H18,-0.32,0.51,-1.42,-0.39,-3.06,1.88
H19,0.68,-1.67,0.67,2.02,-2.31,2.04
H20,1.54,-0.34,0.99,3.51,-0.23,2.12
H21,0.54,0.99,-0.08,2.76,1.83,1.26
H22,2.96,1.44,-4.59,0.12,4.93,-1.75
H23,0.03,0.00,-0.99,-0.36,5.43,-0.19
H24,-0.37,-0.05,-0.78,-1.50,4.62,-1.15
H25,1.05,-1.00,0.81,-0.97,0.15,0.04